Electron affinities of radicals, calculated (gas phase, 298.15 K, ±0.5 kcal/mol):

radical,anion,electron affinity (kcal/mol)
O=C1[CH]C(F)CCN1,O=C1[CH-]C(F)CCN1,47.8
O=C1CC(F)CC[N]1,O=C1CC(F)CC[N-]1,62.4
CN(C)CC[CH]C#N,CN(C)CC[CH-]C#N,32.4
[CH2]C(=O)ON=CS(C)=O,[CH2-]C(=O)ON=CS(C)=O,58.0
[CH2]S(=O)C=NOC(C)=O,[CH2-]S(=O)C=NOC(C)=O,57.9
[O]CCc1ncon1,[O-]CCc1ncon1,50.0
[S]c1cncnc1,[S-]c1cncnc1,66.4